Bond strengths, calculated (isolated molecules, 298.15 K, from a machine-learned potential, ±2 kJ/mol)

**C=CC(OC=CC(=C)C)c1ccc(OC)cc1**

bond	radicals formed	bond dissociation enthalpy (kJ/mol)
C-C	[CH]=COC(C=C)c1ccc(OC)cc1 + C=[C]C	479
C-H	[CH]=C(C)C=COC(C=C)c1ccc(OC)cc1 + hydrogen atom, [H]	472
C-H	C=CC(OC=CC(=C)C)c1c[c]c(OC)cc1 + hydrogen atom, [H]	471
C-H	C=CC(OC=CC(=C)C)c1[c]cc(OC)cc1 + hydrogen atom, [H]	470
C-H	[CH]=CC(OC=CC(=C)C)c1ccc(OC)cc1 + hydrogen atom, [H]	467
C-H	C=[C]C(OC=CC(=C)C)c1ccc(OC)cc1 + hydrogen atom, [H]	459
C-H	C=CC(O[C]=CC(=C)C)c1ccc(OC)cc1 + hydrogen atom, [H]	455
C-H	C=CC(OC=[C]C(=C)C)c1ccc(OC)cc1 + hydrogen atom, [H]	440
C-O	C=CC(OC=CC(=C)C)c1cc[c]cc1 + methoxy radical, C[O]	427
C-O	C=CC([O])c1ccc(OC)cc1 + [CH]=CC(=C)C	422
C-H	[CH2]Oc1ccc(C(C=C)OC=CC(=C)C)cc1 + hydrogen atom, [H]	407
C-C	C=[C]C=COC(C=C)c1ccc(OC)cc1 + methyl radical, [CH3]	389
C-H	[CH2]C(=C)C=COC(C=C)c1ccc(OC)cc1 + hydrogen atom, [H]	381
C-C	vinyl radical, [CH]=C + C=C(C)C=CO[CH]c1ccc(OC)cc1	363
C-C	C=C[CH]OC=CC(=C)C + COc1cc[c]cc1	362
C-H	C=C[C](OC=CC(=C)C)c1ccc(OC)cc1 + hydrogen atom, [H]	327
C-O	C=CC(OC=CC(=C)C)c1ccc([O])cc1 + methyl radical, [CH3]	270
C-O	C=C[CH]c1ccc(OC)cc1 + C=C(C)C=C[O]	149

**C=CC(OC=CC(=O)O)P(C)C**

bond	radicals formed	bond dissociation enthalpy (kJ/mol)
C-H	C=CC(OC=[C]C(=O)O)P(C)C + hydrogen atom, [H]	478
C-H	[CH]=CC(OC=CC(=O)O)P(C)C + hydrogen atom, [H]	469
C-H	C=CC(O[C]=CC(=O)O)P(C)C + hydrogen atom, [H]	459
C-O	C=CC(OC=C[C]=O)P(C)C + hydroxyl radical, [OH]	459
O-H	C=CC(OC=CC([O])=O)P(C)C + hydrogen atom, [H]	458
C-H	C=[C]C(OC=CC(=O)O)P(C)C + hydrogen atom, [H]	457
C-C	[CH]=COC(C=C)P(C)C + O=[C]O	455
C-H	[CH2]P(C)C(C=C)OC=CC(=O)O + hydrogen atom, [H]	413
C-C	vinyl radical, [CH]=C + CP(C)[CH]OC=CC(=O)O	404
C-O	C=CC([O])P(C)C + [CH]=CC(=O)O	395
C-H	C=C[C](OC=CC(=O)O)P(C)C + hydrogen atom, [H]	349
C-P	C=CC(OC=CC(=O)O)[P]C + methyl radical, [CH3]	318
C-P	C=C[CH]OC=CC(=O)O + C[P]C	236
C-O	C=C[CH]P(C)C + [O]C=CC(=O)O	218